# Enthalpies of isomers, calculated (gas phase, 298.15 K)

## C18H29N5 (±1.4 kJ/mol)

isomer	relative enthalpy (kJ/mol)
CN[C@H]1CCC[C@H]2[C@@H](/N=C/c3ccccc3)[C@@H](NN)CN(C)[C@@H]21	0
CN[C@H]1CCC[C@H]2[C@H](/N=C/c3ccccc3)[C@@H](NN)CN(C)[C@@H]21	5
CN[C@H]1CCC[C@H]2[C@@H](/N=C\c3ccccc3)[C@H](NN)CN(C)[C@H]21	18
CN[C@H]1CCC[C@H]2[C@H](/N=C\c3ccccc3)[C@H](NN)CN(C)[C@@H]21	35

## C7H12N2O4 (±2 kJ/mol)

isomer	relative enthalpy (kJ/mol)
CC(=O)NCC(=O)NCCC(=O)O	0
COC(=O)CC(=O)N(C)CC(N)=O	65
COC(=O)CNC(=O)NCC(C)=O	79
CC(=O)NCOC(=O)[C@H](N)C(C)=O	88
COC(=O)CNC(=O)[C@H](N)C(C)=O	96
CC(=O)ON1CCO[C@H](C(N)=O)C1	248
NC(=O)[C@H]1[C@@H](O)CCC[C@@H]1[N+](=O)[O-]	303
COC(=O)N1CCC([N+](=O)[O-])CC1	358

## C15H16OS (±1.1 kJ/mol)

isomer	relative enthalpy (kJ/mol)
C#C[C@H]1CSCC[C@H](C(=O)c2ccccc2)C1	0
C#C[C@H]1CSCC[C@@H](C(=O)c2ccccc2)C1	2

## C5H10O2Si (±0.8 kJ/mol)

isomer	relative enthalpy (kJ/mol)
C[C@H]1C(=O)OC[C@@H]1[SiH3]	0
C[C@H]1C(=O)OC[C@H]1[SiH3]	7

## C13H10ClNO2 (±1.1 kJ/mol)

isomer	relative enthalpy (kJ/mol)
C#CC[C@H]1C(=O)NC(=O)[C@@H]1c1ccc(Cl)cc1	0
C#CC[C@H]1C(=O)NC(=O)[C@H]1c1ccc(Cl)cc1	7

## C15H17N7OS (±1.4 kJ/mol)

isomer	relative enthalpy (kJ/mol)
N#Cn1nnnc1CC[C@H]1SCCCO[C@H]2c3cnccc3N[C@@H]12	0
N#Cn1nnnc1CC[C@H]1SCCCO[C@@H]2c3cnccc3N[C@@H]12	1
N#Cn1nnnc1CC[C@H]1SCCCO[C@H]2c3cnccc3N[C@H]12	3
N#Cn1nnnc1CC[C@H]1SCCCO[C@@H]2c3cnccc3N[C@H]12	5

## C5H10ClNO (±1.5 kJ/mol)

isomer	relative enthalpy (kJ/mol)
OCC[C@H]1N[C@@H]1CCl	0
OCC[C@H]1C[N@]1CCl	16
CN(C)[C@H]1O[C@H]1CCl	39
COC[C@H]1N[C@@H]1CCl	46
COC[C@H]1C[N@]1CCl	66

## C6H11FS2 (±0.8 kJ/mol)

isomer	relative enthalpy (kJ/mol)
C[C@H]1C[C@H](F)C[C@@H](S)S1	0
C[C@H]1C[C@@H](F)C[C@@H](S)S1	3
C[C@H]1C[C@@H](F)C[C@H](S)S1	3
C[C@H]1C[C@H](F)C[C@H](S)S1	9